# Deprotonation enthalpies of C#Cc1cc2ccc(CC)cc2o1, calculated (isolated molecules, 298.15 K, ±0.02 eV)

ion formed: atom | deprotonation enthalpy (eV)
[C-]#Cc1cc2ccc(CC)cc2o1: C | 15.751